Computed conformers (gas phase, atoms numbered as in the SMILES, hydrogens last, ±0.4 kJ/mol)

C#CCCCCCOC(C)=O:

conformer: shape | relative energy (kJ/mol)
1: C2-C3-C4-C5 -64°; C3-C4-C5-C6 180°; C4-C5-C6-C7 -180°; C5-C6-C7-O8 -63°; C6-C7-O8-C9 180° | 0.00
2: C2-C3-C4-C5 -64°; C3-C4-C5-C6 180°; C4-C5-C6-C7 179°; C5-C6-C7-O8 179°; C6-C7-O8-C9 82° | 0.24
3: C2-C3-C4-C5 64°; C3-C4-C5-C6 -179°; C4-C5-C6-C7 -179°; C5-C6-C7-O8 -59°; C6-C7-O8-C9 -82° | 0.62
4: C2-C3-C4-C5 180°; C3-C4-C5-C6 180°; C4-C5-C6-C7 178°; C5-C6-C7-O8 64°; C6-C7-O8-C9 -179° | 0.73
5: C2-C3-C4-C5 57°; C3-C4-C5-C6 60°; C4-C5-C6-C7 175°; C5-C6-C7-O8 -64°; C6-C7-O8-C9 -180° | 0.97

CC(=O)CCC(=N)OCN(C)C:

1: C1-C2-C4-C5 -147°; C2-C4-C5-C6 67°; C4-C5-C6-N7 2°; C5-C6-O8-C9 180°; C6-O8-C9-N10 -179° | 0.00
2: C1-C2-C4-C5 -138°; C2-C4-C5-C6 75°; C4-C5-C6-N7 145°; C5-C6-O8-C9 -178°; C6-O8-C9-N10 -178° | 4.24
3: C1-C2-C4-C5 -152°; C2-C4-C5-C6 80°; C4-C5-C6-N7 130°; C5-C6-O8-C9 -173°; C6-O8-C9-N10 169° | 8.80
4: C1-C2-C4-C5 179°; C2-C4-C5-C6 -178°; C4-C5-C6-N7 -116°; C5-C6-O8-C9 -180°; C6-O8-C9-N10 179° | 9.02
5: C1-C2-C4-C5 61°; C2-C4-C5-C6 52°; C4-C5-C6-N7 -112°; C5-C6-O8-C9 -157°; C6-O8-C9-N10 -75°; hydrogen bond N7-H···N10 2.27 Å | 12.98

COC(=O)C[C@H](C#N)Cc1ccccc1:

1: C1-O2-C3-O4 1°; O2-C3-C5-C6 -167°; C3-C5-C6-C7 -172°; C5-C6-C9-C10 50°; C6-C9-C10-C11 -99° | 0.00
2: C1-O2-C3-O4 0°; O2-C3-C5-C6 -168°; C3-C5-C6-C7 -173°; C5-C6-C9-C10 48°; C6-C9-C10-C11 -102° | 0.09
3: C1-O2-C3-O4 2°; O2-C3-C5-C6 -166°; C3-C5-C6-C7 -167°; C5-C6-C9-C10 -171°; C6-C9-C10-C11 84° | 1.74
4: C1-O2-C3-O4 0°; O2-C3-C5-C6 155°; C3-C5-C6-C7 -67°; C5-C6-C9-C10 -63°; C6-C9-C10-C11 108° | 4.12